Calculated positions (Å), a relaxed molecule. Atoms in the order of the SMILES, hydrogens last

16
C6H8ClN
Cl -1.655 -1.421 -2.476
C -1.487 -0.160 -1.216
C -0.690 -0.668 -0.015
C 0.732 -0.996 -0.380
C 1.748 -0.181 -0.075
N 1.569 0.990 0.653
C 0.362 1.159 1.313
C -0.705 0.392 1.057
H -0.987 0.687 -1.679
H -2.495 0.124 -0.922
H -1.198 -1.568 0.343
H 0.932 -1.892 -0.948
H 2.764 -0.390 -0.375
H 2.382 1.414 1.057
H 0.341 1.947 2.051
H -1.615 0.567 1.612

Bonds of each atom but hydrogen, with their lengths:
Cl1: C2 1.791
C2: Cl1 1.791, C3 1.528, H9 1.087, H10 1.088
C3: C2 1.528, C4 1.504, C8 1.508, H11 1.094
C4: C3 1.504, C5 1.338, H12 1.080
C5: C4 1.338, N6 1.390, H13 1.080
N6: C5 1.390, C7 1.386, H14 1.002
C7: N6 1.386, C8 1.339, H15 1.080
C8: C3 1.508, C7 1.339, H16 1.080

Double bonds: C4=C5, C7=C8

SMILES: ClCC1C=CNC=C1